# Computed electron affinities of radicals (gas phase, 298.15 K, machine-learned potential, ±2 kJ/mol)

radical: anion, electron affinity (kJ/mol)
COc1cc(C[O])nc(SC)c1: COc1cc(C[O-])nc(SC)c1, 225
CC[N]C(=O)Nc1ccc(N)cc1: CC[N-]C(=O)Nc1ccc(N)cc1, 246
CCNC(=O)[N]c1ccc(N)cc1: CCNC(=O)[N-]c1ccc(N)cc1, 209
CCNC(=O)Nc1ccc([NH])cc1: CCNC(=O)Nc1ccc([NH-])cc1, 190